**Computed conformers (gas phase, atoms numbered as in the SMILES, hydrogens last, machine-learned potential, ±0.4 kJ/mol)**

Nc1ccc([SiH2]OCC2CC2)cc1:

conformer  shape                                                                                             relative energy (kJ/mol)
1          H14-N1-C2-C3 25°; C4-C5-Si6-O7 106°; C5-Si6-O7-C8 -58°; Si6-O7-C8-C9 115°; O7-C8-C9-C10 -159°     0.00
2          H14-N1-C2-C3 157°; C4-C5-Si6-O7 111°; C5-Si6-O7-C8 -61°; Si6-O7-C8-C9 110°; O7-C8-C9-C10 -160°    0.16
3          H14-N1-C2-C3 -25°; C4-C5-Si6-O7 -126°; C5-Si6-O7-C8 64°; Si6-O7-C8-C9 -82°; O7-C8-C9-C10 -144°    2.26
4          H14-N1-C2-C3 -157°; C4-C5-Si6-O7 -115°; C5-Si6-O7-C8 54°; Si6-O7-C8-C9 -102°; O7-C8-C9-C10 -148°  2.45

Nc1ccc([SiH2]OCCF)cc1:

conformer  shape                                                                                          relative energy (kJ/mol)
1          H13-N1-C2-C3 26°; C4-C5-Si6-O7 40°; C5-Si6-O7-C8 50°; Si6-O7-C8-C9 -147°; O7-C8-C9-F10 69°     0.00
2          H13-N1-C2-C3 158°; C4-C5-Si6-O7 -84°; C5-Si6-O7-C8 -99°; Si6-O7-C8-C9 82°; O7-C8-C9-F10 -71°   2.11
3          H13-N1-C2-C3 25°; C4-C5-Si6-O7 119°; C5-Si6-O7-C8 -59°; Si6-O7-C8-C9 -177°; O7-C8-C9-F10 69°   2.33
4          H13-N1-C2-C3 158°; C4-C5-Si6-O7 104°; C5-Si6-O7-C8 -60°; Si6-O7-C8-C9 100°; O7-C8-C9-F10 175°  2.57
5          H13-N1-C2-C3 -158°; C4-C5-Si6-O7 -65°; C5-Si6-O7-C8 -59°; Si6-O7-C8-C9 99°; O7-C8-C9-F10 66°   3.23